Geometry (computed, isolated molecules, Å, at the energy minimum):

CC(=O)C[C@@H]1C[N@@]1N, C5H10N2O:

Rotational constants (GHz): 4.229, 1.249, 1.055

18
C5H10N2O
H -0.3747 -0.7997 1.3203
H -1.8947 -0.3133 0.5998
H 0.1211 -2.3569 -2.0822
H -0.7230 2.8309 2.2461
C 0.1948 -1.9884 -1.0696
N 1.1380 -0.8752 -0.8615
N 1.6536 -0.4162 -2.1402
O -0.0446 1.9964 -0.0533
H 2.6019 -0.7749 -2.1793
H -0.6900 -0.0891 -1.6671
C -0.4872 1.2669 0.8061
C -0.8100 -0.1881 0.5273
H 1.7534 0.5885 -2.0225
H 0.1928 -2.7257 -0.2800
C -0.7300 1.7461 2.2130
H -1.6696 1.3573 2.6035
H 0.0695 1.3636 2.8496
C -0.3014 -0.6222 -0.8100

CC(=O)C[C@@H]1C[N@]1N, C5H10N2O:

Rotational constants (GHz): 4.194, 1.340, 1.182

18
C5H10N2O
O -0.8814 0.1693 -1.7630
C -0.5733 -0.6140 2.2388
H 0.4166 -1.0222 2.3956
N -0.4597 -2.0401 0.3075
H -1.5425 0.9777 1.0529
H 1.2189 -0.1552 0.2944
H 1.0735 2.4673 -1.9233
H 2.1299 1.0659 -1.9148
H -1.1796 -0.4697 3.1200
C -0.7537 0.2373 1.0421
C 0.1135 0.6746 -1.2905
C 0.4304 0.5918 0.1882
C 1.1188 1.4004 -2.1458
H 0.8980 1.2398 -3.1963
N -1.2997 -1.1280 1.0684
H 0.8529 1.5439 0.5174
H -0.8355 -1.9797 -0.6351
H -0.7271 -2.9593 0.6434

CC(=O)C[C@@H]1C[N@@]1Oc1ccccc1, C11H13NO2:

Rotational constants (GHz): 1.030, 0.519, 0.390

27
C11H13NO2
H -1.5352 -2.8744 -0.5472
C 0.3698 -2.2103 -1.2140
C -1.9328 -1.5123 1.7899
H -2.7944 -2.1252 1.5705
C 0.3081 2.1944 -1.6041
H 2.3921 -1.7136 -1.6698
C 1.7317 -1.7077 -0.8083
H 2.1523 -2.3066 -0.0009
H 1.6346 -0.6818 -0.4476
H 1.4762 3.9952 -1.6338
C 0.9319 3.2896 -1.0236
H -1.8429 -1.1463 2.8015
C -0.6874 -1.6673 1.0073
O 0.0222 -2.2466 -2.3731
C 0.1537 2.5656 1.1431
C 0.8473 3.4713 0.3555
H -0.8930 0.4334 -1.2878
N -1.6133 -0.5415 0.7409
C -0.3976 1.2745 -0.8297
H 0.0810 2.6901 2.2141
H 0.3630 2.0422 -2.6729
C -0.5617 -2.6692 -0.1060
O -1.1199 0.6306 1.4107
H 1.3263 4.3209 0.8212
H -0.1653 -3.6040 0.3013
H 0.2187 -1.3706 1.5184
C -0.4653 1.4695 0.5445

CC(=O)C[C@@H]1C[N@]1Oc1ccccc1, C11H13NO2:

Rotational constants (GHz): 0.995, 0.627, 0.478

27
C11H13NO2
H -1.0622 1.0847 3.0403
H -2.7293 2.5372 1.9281
C -2.3268 1.6773 1.4136
H 0.8726 -0.2446 -1.6580
C -2.7428 1.3743 0.1180
N 0.2179 -2.3137 0.0224
C 1.3395 2.0284 -0.3909
C -0.8622 -0.2522 1.3852
H 2.2629 -1.9402 0.4942
H -2.5326 0.0268 -1.5529
H -0.1333 -0.8811 1.8698
C 1.7133 -0.4437 -0.9964
C 1.5725 -1.7757 -0.3211
H -3.4723 1.9989 -0.3781
H 2.6134 -0.4505 -1.6186
O 2.4722 0.5070 1.0526
C -2.2242 0.2742 -0.5470
C -1.2820 -0.5330 0.0910
H 1.3605 -3.9483 -0.7863
H 1.6457 2.2829 -1.4063
H 1.6678 2.7916 0.3074
C 1.8939 0.6899 0.0047
C -1.3934 0.8604 2.0361
C 1.0247 -2.9511 -1.0267
H 0.2486 1.9673 -0.3837
H 0.6586 -2.7986 -2.0319
O -0.8030 -1.5680 -0.6657

CC(=O)C[C@@H]1C[N@@]1[S@](C)=O, C6H11NO2S:

Rotational constants (GHz): 2.122, 0.719, 0.604

21
C6H11NO2S
O -0.5150 1.3547 -1.2666
N -0.2183 -1.2780 0.9248
H 1.6150 -1.4289 2.0469
C 0.6446 -0.9540 2.0711
H -2.1795 -0.0484 -0.4590
O -2.2932 -0.4582 2.3023
H -0.4226 0.8253 1.4085
C 1.6042 1.3708 -2.3503
S -1.8562 -1.5156 1.3704
H 2.0159 0.4269 -2.7092
C 0.3007 0.0890 1.0795
H -3.5880 -1.1152 -0.1481
H 2.4436 1.9831 -2.0206
C -2.5054 -1.0610 -0.2302
H 1.9631 1.2818 0.4627
C 1.2958 0.5200 0.0466
H 1.0727 1.8682 -3.1550
H 1.9301 -0.3219 -0.2389
H 0.1642 -0.8763 3.0380
C 0.6684 1.1057 -1.2016
H -2.1401 -1.7678 -0.9715